Bond dissociation enthalpies, computed (isolated molecules, 298.15 K, machine-learned potential, ±2 kJ/mol)

CC=CCC(C)(C)C

{"bond": "C-C", "radicals_formed": "methyl radical, [CH3] + [CH]=CCC(C)(C)C", "bond_dissociation_enthalpy_kj_per_mol": 425}
{"bond": "C-C", "radicals_formed": "[CH]=CC + [CH2]C(C)(C)C", "bond_dissociation_enthalpy_kj_per_mol": 424}
{"bond": "C-C", "radicals_formed": "[CH2]C=CC + tert-butyl radical, C[C](C)C", "bond_dissociation_enthalpy_kj_per_mol": 301}
{"bond": "C-C", "radicals_formed": "CC=CC[C](C)C + methyl radical, [CH3]", "bond_dissociation_enthalpy_kj_per_mol": 366}
{"bond": "C-H", "radicals_formed": "[CH2]C=CCC(C)(C)C + hydrogen atom, [H]", "bond_dissociation_enthalpy_kj_per_mol": 364}
{"bond": "C-H", "radicals_formed": "C[C]=CCC(C)(C)C + hydrogen atom, [H]", "bond_dissociation_enthalpy_kj_per_mol": 453}
{"bond": "C-H", "radicals_formed": "CC=[C]CC(C)(C)C + hydrogen atom, [H]", "bond_dissociation_enthalpy_kj_per_mol": 451}
{"bond": "C-H", "radicals_formed": "CC=C[CH]C(C)(C)C + hydrogen atom, [H]", "bond_dissociation_enthalpy_kj_per_mol": 359}
{"bond": "C-H", "radicals_formed": "[CH2]C(C)(C)CC=CC + hydrogen atom, [H]", "bond_dissociation_enthalpy_kj_per_mol": 427}

FC1CCC2CCCC12

{"bond": "C-F", "radicals_formed": "fluorine atom, [F] + [CH]1CCC2CCCC12", "bond_dissociation_enthalpy_kj_per_mol": 479}
{"bond": "C-H", "radicals_formed": "F[C]1CCC2CCCC12 + hydrogen atom, [H]", "bond_dissociation_enthalpy_kj_per_mol": 419}
{"bond": "C-H", "radicals_formed": "FC1[CH]CC2CCCC12 + hydrogen atom, [H]", "bond_dissociation_enthalpy_kj_per_mol": 419}
{"bond": "C-H", "radicals_formed": "FC1C[CH]C2CCCC12 + hydrogen atom, [H]", "bond_dissociation_enthalpy_kj_per_mol": 416}
{"bond": "C-H", "radicals_formed": "FC1CC[C]2CCCC21 + hydrogen atom, [H]", "bond_dissociation_enthalpy_kj_per_mol": 410}
{"bond": "C-H", "radicals_formed": "FC1CCC2[CH]CCC12 + hydrogen atom, [H]", "bond_dissociation_enthalpy_kj_per_mol": 414}
{"bond": "C-H", "radicals_formed": "FC1CCC2C[CH]CC12 + hydrogen atom, [H]", "bond_dissociation_enthalpy_kj_per_mol": 417}
{"bond": "C-H", "radicals_formed": "FC1CCC2CC[CH]C12 + hydrogen atom, [H]", "bond_dissociation_enthalpy_kj_per_mol": 409}
{"bond": "C-H", "radicals_formed": "FC1CCC2CCC[C]12 + hydrogen atom, [H]", "bond_dissociation_enthalpy_kj_per_mol": 411}